## Proton affinities of NC(=O)C12CCCCC1(C(Br)Oc1cccnn1)OCC2 (calculated, gas phase, 298.15 K, machine-learned potential, ±3 kJ/mol)

| ion formed | atom | proton affinity (kJ/mol) |
| --- | --- | --- |
| NC(=O)C12CCCCC1(C(Br)Oc1cccn[nH+]1)OCC2 | N | 977.7 |
| NC(=O)C12CCCCC1(C(Br)Oc1ccc[nH+]n1)OCC2 | N | 937.4 |